**Calculated geometry and vibrations (gas phase, Å, at the energy minimum)**

O=C(O)c1cccc(/C=C/CCl)c1, C10H9ClO2

22
O=C(O)c1cccc(/C=C/CCl)c1 C10H9ClO2
H -2.1790 -0.5240 0.6890
Cl -0.2289 -0.6232 5.2040
C 0.4431 -0.5287 1.5431
H 1.4472 1.9796 -4.6666
H 1.5103 -1.3245 3.7792
C -1.4774 -0.1629 -0.0497
C -0.2222 -1.1171 2.5428
C 1.2784 1.3009 -2.9442
H -1.2838 -1.3197 2.4732
C -0.1106 -0.1037 0.2533
O 2.4627 1.3904 -2.7397
C -1.9491 0.2434 -1.2885
H 0.2785 -2.5784 4.0302
H 1.5053 -0.3463 1.6715
C 0.2881 0.7924 -1.9638
C 0.7605 0.3830 -0.7189
C -1.0707 0.7225 -2.2560
O 0.7195 1.6653 -4.1163
H -3.0068 0.1902 -1.5028
H -1.4318 1.0404 -3.2219
C 0.4445 -1.5290 3.8038
H 1.8221 0.4493 -0.5218

Vibrational wavenumbers, cm⁻¹: 12, 49, 67, 88, 121, 156, 198, 261, 288, 351, 374, 425, 435, 518, 532, 610, 626, 640, 692, 722, 760, 772, 826, 846, 895, 940, 949, 953, 991, 1005, 1016, 1105, 1114, 1123, 1185, 1187, 1201, 1250, 1281, 1318, 1328, 1347, 1360, 1391, 1471, 1493, 1526, 1633, 1654, 1707, 1798, 3090, 3145, 3152, 3176, 3190, 3195, 3205, 3225, 3780
Zero-point energy: 4.572 eV
Entropy at 298.15 K (vibrations below 60 cm^-1 counted as 60): 465.0 J/(mol K)
Rotational constants (GHz): 1.897, 0.239, 0.218

NC(=O)NC(=O)Nc1cccs1, C6H7N3O2S

19
NC(=O)NC(=O)Nc1cccs1 C6H7N3O2S
N 0.0240 0.0393 -0.0239
C 3.2736 1.8305 -0.9619
H -4.2245 -1.9901 0.9237
S 2.7396 0.4695 -0.0601
N -1.0543 -1.6935 1.0950
C 2.2416 2.5074 -1.5405
H 0.0312 2.2917 -1.6113
O -2.6161 -0.3444 0.0975
C 0.1518 -1.0541 0.7535
O 1.2000 -1.5113 1.1628
H 2.3695 3.3908 -2.1461
H -0.9224 0.3135 -0.2681
N -3.3020 -2.1469 1.2869
C 1.0985 0.8096 -0.4645
C 0.9799 1.9196 -1.2555
H 4.3258 2.0527 -1.0121
H -3.0733 -3.0899 1.5410
H -0.9013 -2.4671 1.7190
C -2.3417 -1.3272 0.7648

Vibrational wavenumbers, cm⁻¹: 42, 59, 103, 107, 136, 204, 292, 326, 334, 339, 448, 471, 499, 551, 572, 578, 653, 680, 688, 708, 747, 756, 783, 811, 812, 870, 906, 980, 1066, 1088, 1100, 1114, 1250, 1275, 1302, 1326, 1392, 1494, 1525, 1558, 1631, 1641, 1768, 1784, 3212, 3226, 3254, 3467, 3604, 3638, 3730
Zero-point energy: 3.775 eV
Entropy at 298.15 K (vibrations below 60 cm^-1 counted as 60): 441.6 J/(mol K)
Rotational constants (GHz): 2.285, 0.431, 0.363

OCCn1cc(F)cn1, C5H7FN2O

16
OCCn1cc(F)cn1 C5H7FN2O
H -0.0946 -0.5315 -2.0332
N -0.3922 0.1940 1.1536
N -0.2845 0.3236 -0.1771
H -0.0124 1.9004 -1.5913
C -0.1164 1.6090 -0.5627
C -0.1177 2.3392 0.6034
C -0.3347 -0.8567 -1.0222
C 0.6518 -1.9136 -0.5560
C -0.2897 1.4302 1.6472
H 0.0546 -1.8156 1.2658
H -0.3420 1.6102 2.7057
O 0.2551 -2.5288 0.6455
H -1.3452 -1.2643 -1.0086
H 0.7045 -2.6971 -1.3106
H 1.6441 -1.4583 -0.4668
F 0.0192 3.6594 0.7074

Vibrational wavenumbers, cm⁻¹: 28, 131, 155, 268, 298, 370, 428, 498, 585, 604, 631, 672, 734, 783, 851, 895, 959, 1000, 1043, 1099, 1113, 1178, 1186, 1249, 1254, 1365, 1387, 1402, 1404, 1458, 1471, 1490, 1500, 1511, 1634, 3009, 3065, 3099, 3126, 3275, 3284, 3717
Zero-point energy: 3.422 eV
Entropy at 298.15 K (vibrations below 60 cm^-1 counted as 60): 369.1 J/(mol K)
Rotational constants (GHz): 4.867, 0.917, 0.807

NC[C@@H]1CC[C@H](B(O)O)C1, C6H14BNO2

24
NC[C@@H]1CC[C@H](B(O)O)C1 C6H14BNO2
H -0.4438 -2.1176 0.2401
C -0.2621 -1.1755 0.7718
H -1.6423 1.0528 -1.3584
O 0.1878 -0.3696 3.1234
H 0.8676 1.7964 -3.3083
H 0.4392 2.2310 -0.4489
C -1.4149 -0.2169 0.4310
H 0.7051 -0.3193 -2.0556
H -0.3530 -3.3610 2.2755
H -2.4013 -0.6467 0.6056
H -1.3276 0.6762 1.0544
H 0.7169 3.2311 -2.5678
N 0.4274 2.2634 -2.5257
C 0.3705 0.2182 -1.1645
H 1.3082 0.3024 0.7894
C 0.8647 1.6521 -1.2726
H -1.5492 -0.6740 -1.6667
H 1.7563 -1.1382 -0.1111
H 1.9540 1.6618 -1.1398
C 0.9294 -0.4626 0.1068
B -0.0757 -1.4327 2.3121
O -0.1675 -2.6648 2.9048
H 0.2737 -0.6357 4.0413
C -1.1635 0.1291 -1.0369

Vibrational wavenumbers, cm⁻¹: 7, 26, 113, 128, 168, 221, 242, 283, 305, 390, 457, 504, 529, 545, 582, 628, 691, 783, 827, 850, 873, 917, 942, 968, 978, 1008, 1012, 1034, 1036, 1073, 1104, 1110, 1128, 1196, 1223, 1250, 1270, 1281, 1301, 1334, 1336, 1345, 1347, 1380, 1413, 1427, 1431, 1494, 1500, 1510, 1519, 1658, 2974, 2993, 3023, 3034, 3040, 3049, 3055, 3091, 3094, 3109, 3500, 3586, 3856, 3896
Zero-point energy: 5.764 eV
Entropy at 298.15 K (vibrations below 60 cm^-1 counted as 60): 426.8 J/(mol K)
Rotational constants (GHz): 3.129, 0.620, 0.591

O=C(N[C@@H]1CN1)N[C@@H]1C[C@@H]2CCN[C@H](C(F)F)N[C@@H]2C[C@@H]1C(F)F, C14H23F4N5O

47
O=C(N[C@@H]1CN1)N[C@@H]1C[C@@H]2CCN[C@H](C(F)F)N[C@@H]2C[C@@H]1C(F)F C14H23F4N5O
C -0.1921 -1.3078 0.4567
N -2.7455 -0.8707 3.8573
H 1.6787 1.4713 -3.5689
H 3.0020 -0.2019 -2.7293
H -2.6275 -2.1031 5.6158
H 1.8203 -0.7065 0.8305
C 0.3705 -0.4239 -2.3072
H -3.1564 0.0401 3.6867
H 0.1460 -2.0379 4.7966
C -1.3563 -1.0415 -0.5068
N -0.4666 -1.6995 4.0742
F -2.8000 0.2648 0.8336
F -0.3255 3.7737 -2.4031
N 0.0070 0.9913 -2.3376
O 1.1679 -2.3409 2.6245
H 3.9495 1.7381 -1.7023
C 2.9983 1.4001 -1.2847
H 0.1025 -2.3530 0.3150
N 1.9367 2.3207 -1.7031
C -2.5445 -1.0745 5.2997
H 3.6268 -0.6168 -1.1554
H 1.3594 2.5787 -0.9159
H 1.1822 3.8529 -3.6995
H -2.1440 -1.7753 -0.3123
H 0.7219 -0.7564 -3.2969
C 2.8252 -0.0703 -1.6582
H -0.8031 1.1062 -2.9366
C -1.4096 -0.6992 4.4358
H 3.0913 1.4886 -0.2023
H 1.6523 -1.8041 -1.3869
C -2.0205 0.3086 -0.2964
H 0.7845 0.6027 0.2606
H -1.5883 -1.0147 2.0279
H -1.0410 0.3191 4.4961
C -0.8688 -1.2413 -1.9488
C 0.4333 3.1518 -3.3409
C 1.0292 -0.4528 0.1248
C 0.1125 -1.7617 2.8185
F -0.4001 2.8327 -4.3713
H -0.6234 -2.2979 -2.0720
H -2.9310 -0.3307 5.9808
F -2.8788 0.5714 -1.3199
C 1.4885 -0.7233 -1.3036
H -1.3419 1.1494 -0.2052
H -1.6792 -1.0216 -2.6437
N -0.6045 -1.1323 1.8394
C 1.0625 1.8972 -2.7657

Vibrational wavenumbers, cm⁻¹: 24, 31, 50, 63, 68, 74, 82, 92, 122, 125, 147, 150, 158, 170, 223, 236, 262, 282, 291, 297, 320, 350, 371, 391, 395, 420, 444, 457, 494, 500, 514, 546, 557, 578, 588, 610, 635, 659, 662, 726, 736, 773, 778, 782, 827, 846, 877, 898, 901, 907, 927, 933, 957, 977, 984, 994, 1007, 1020, 1043, 1067, 1074, 1083, 1096, 1099, 1114, 1117, 1127, 1127, 1147, 1151, 1157, 1182, 1187, 1204, 1217, 1223, 1253, 1257, 1265, 1270, 1276, 1286, 1289, 1303, 1317, 1332, 1338, 1346, 1355, 1367, 1372, 1380, 1385, 1397, 1403, 1406, 1413, 1413, 1422, 1426, 1429, 1455, 1464, 1490, 1491, 1497, 1512, 1519, 1520, 1534, 1566, 1763, 2933, 2988, 3002, 3012, 3023, 3033, 3039, 3050, 3053, 3062, 3086, 3099, 3103, 3124, 3133, 3141, 3164, 3239, 3505, 3520, 3557, 3582, 3630
Zero-point energy: 10.743 eV
Entropy at 298.15 K (vibrations below 60 cm^-1 counted as 60): 655.5 J/(mol K)
Rotational constants (GHz): 0.396, 0.138, 0.121

O=C(N[C@@H]1CN1)N[C@@H]1C[C@H]2CCN[C@@H](C(F)F)N[C@@H]2C[C@H]1C(F)F, C14H23F4N5O

47
O=C(N[C@@H]1CN1)N[C@@H]1C[C@H]2CCN[C@@H](C(F)F)N[C@@H]2C[C@H]1C(F)F C14H23F4N5O
F -1.5643 1.4201 3.8013
C -2.6156 0.8148 3.2066
H 0.2363 -2.7288 -1.1594
H 0.2809 4.9281 -2.3328
N -3.4445 -0.2744 1.2624
H -4.3018 -1.0071 -0.4611
N 0.3762 3.1469 -1.1064
H 0.9407 2.9624 -0.2817
F 3.2611 -2.5121 1.7884
H 3.4798 -2.7630 -0.1699
H 3.3271 2.8092 -2.4801
H 1.4250 -0.8883 2.3008
H -3.4112 1.5428 3.0694
C 2.6841 1.0067 -1.8829
F 1.7687 -3.4882 0.5327
C 0.1777 -1.6504 -1.3108
C 2.1118 -1.1326 0.2640
H -0.8683 0.0248 -0.4796
H 0.7011 2.5800 -3.1457
H 0.9593 0.4045 1.2237
C -0.8229 -1.0602 -0.3141
H -3.1728 0.3095 -0.7028
N 2.5269 2.3754 -2.0507
H -2.3624 -1.8364 -1.6008
H 2.9762 -0.4661 0.3140
H -0.2255 -2.3865 1.2298
O 3.7747 0.4688 -1.9547
H -3.8245 -1.0546 1.7850
N -1.1994 -0.8319 2.1751
F -3.0693 -0.1465 4.0658
H -1.7759 0.9490 1.2822
N 1.5277 0.3347 -1.6164
C -0.3143 -1.3049 1.1098
C -2.2085 0.1588 1.8991
H -0.1743 -1.4814 -2.3303
C -2.2330 -1.6064 -0.5393
H 2.2654 -1.5649 -1.8427
H -1.5894 -1.5917 2.7099
C 0.9786 4.3043 -1.7963
C 2.7062 -2.4915 0.5484
C 1.2448 2.9419 -2.2806
C -3.3326 -0.6191 -0.1475
H -2.3568 -2.5487 0.0034
C 1.0717 -0.6821 1.2919
C 1.5740 -1.0501 -1.1742
H 0.7025 0.8700 -1.4065
H 1.7889 4.8150 -1.2965

Vibrational wavenumbers, cm⁻¹: 16, 28, 37, 60, 63, 63, 78, 93, 106, 131, 133, 153, 171, 195, 209, 238, 255, 268, 286, 306, 312, 336, 361, 387, 400, 419, 431, 457, 465, 479, 511, 528, 531, 549, 565, 573, 605, 649, 692, 697, 758, 769, 780, 788, 815, 817, 859, 864, 875, 895, 924, 950, 961, 972, 981, 996, 1005, 1026, 1038, 1052, 1084, 1095, 1100, 1110, 1119, 1126, 1139, 1146, 1148, 1165, 1168, 1170, 1177, 1191, 1211, 1214, 1234, 1244, 1258, 1276, 1278, 1294, 1304, 1317, 1320, 1337, 1341, 1353, 1358, 1369, 1379, 1380, 1390, 1397, 1398, 1405, 1406, 1409, 1418, 1426, 1435, 1438, 1458, 1480, 1489, 1494, 1495, 1506, 1512, 1525, 1565, 1764, 2976, 3014, 3022, 3023, 3044, 3058, 3060, 3061, 3070, 3070, 3087, 3092, 3100, 3109, 3126, 3136, 3144, 3241, 3486, 3515, 3584, 3618, 3623
Zero-point energy: 10.727 eV
Entropy at 298.15 K (vibrations below 60 cm^-1 counted as 60): 662.2 J/(mol K)
Rotational constants (GHz): 0.258, 0.169, 0.131